## Calculated geometry and vibrations (gas phase, Å, at the energy minimum)

### C=C/C=C(/C(=O)S)C1CC1, C8H10OS

Vibrational wavenumbers, cm⁻¹: 38, 88, 113, 139, 157, 213, 243, 279, 348, 388, 400, 441, 486, 540, 669, 696, 718, 800, 832, 843, 902, 938, 943, 959, 965, 1009, 1032, 1066, 1090, 1119, 1131, 1168, 1208, 1218, 1234, 1320, 1330, 1418, 1465, 1474, 1514, 1629, 1671, 1732, 2708, 3145, 3147, 3149, 3153, 3164, 3196, 3235, 3246, 3248
Zero-point energy: 99.2 kcal/mol
Entropy at 298.15 K (vibrations below 60 cm^-1 counted as 60): 425.1 J/(mol K)
Rotational constants (GHz): 1.637, 0.817, 0.569

20
C=C/C=C(/C(=O)S)C1CC1 C8H10OS
C -2.796 -1.882 0.471
C -1.868 -0.918 0.403
C -0.454 -1.224 0.350
C 0.553 -0.329 0.275
C 1.933 -0.896 0.351
O 2.186 -2.075 0.359
S 3.229 0.337 0.477
C 0.382 1.145 0.186
C -0.560 1.754 -0.819
C 0.918 1.890 -1.013
H -3.850 -1.649 0.518
H -2.514 -2.927 0.480
H -2.170 0.120 0.403
H -0.176 -2.270 0.402
H 4.168 -0.600 0.654
H 0.469 1.674 1.127
H -1.082 1.079 -1.479
H -1.120 2.624 -0.514
H 1.372 1.299 -1.795
H 1.381 2.848 -0.837

### C=C/C=C(\C(=O)S)C1CC1, C8H10OS

Vibrational wavenumbers, cm⁻¹: 29, 83, 108, 154, 168, 175, 279, 288, 348, 381, 406, 443, 495, 554, 626, 666, 729, 794, 841, 880, 887, 925, 937, 952, 974, 1022, 1036, 1058, 1084, 1094, 1136, 1171, 1204, 1221, 1249, 1318, 1339, 1418, 1455, 1473, 1514, 1628, 1674, 1729, 2706, 3145, 3147, 3148, 3150, 3156, 3224, 3236, 3247, 3249
Zero-point energy: 99.1 kcal/mol
Entropy at 298.15 K (vibrations below 60 cm^-1 counted as 60): 425.3 J/(mol K)
Rotational constants (GHz): 1.405, 0.910, 0.576

20
C=C/C=C(\C(=O)S)C1CC1 C8H10OS
C -0.400 -0.258 3.469
C -0.341 -0.786 2.239
C -0.350 0.065 1.064
C -0.310 -0.292 -0.238
C -0.308 -1.724 -0.650
O -0.644 -2.654 0.041
S 0.253 -1.984 -2.338
C -0.260 0.714 -1.331
C 0.289 2.094 -1.115
C 1.068 1.110 -1.936
H -0.390 -0.884 4.349
H -0.466 0.812 3.618
H -0.291 -1.855 2.102
H -0.372 1.130 1.273
H 0.056 -3.304 -2.247
H -1.075 0.644 -2.042
H -0.205 2.906 -1.625
H 0.681 2.342 -0.141
H 1.114 1.242 -3.006
H 1.952 0.683 -1.486

### NC[C@@H](CC=O)CCO, C6H13NO2

Vibrational wavenumbers, cm⁻¹: 58, 72, 106, 150, 154, 226, 258, 297, 307, 324, 418, 444, 513, 698, 707, 764, 819, 869, 906, 921, 976, 993, 1011, 1062, 1082, 1112, 1134, 1153, 1186, 1209, 1277, 1291, 1305, 1340, 1362, 1397, 1402, 1408, 1421, 1438, 1455, 1470, 1509, 1512, 1520, 1654, 1781, 2924, 2985, 2994, 3010, 3015, 3024, 3050, 3066, 3076, 3088, 3500, 3568, 3586
Zero-point energy: 122.0 kcal/mol
Entropy at 298.15 K (vibrations below 60 cm^-1 counted as 60): 417.3 J/(mol K)
Rotational constants (GHz): 2.369, 0.984, 0.783

22
NC[C@@H](CC=O)CCO C6H13NO2
N -2.110 -0.596 0.794
C -1.496 0.126 -0.325
C 0.004 -0.150 -0.423
C 0.499 0.269 -1.804
C 1.819 -0.333 -2.204
O 2.385 -1.211 -1.600
C 0.858 0.548 0.644
C 0.722 0.058 2.080
O -0.443 0.507 2.735
H -3.101 -0.396 0.841
H -2.021 -1.594 0.651
H -1.964 -0.136 -1.280
H -1.661 1.193 -0.164
H 0.160 -1.231 -0.334
H 0.586 1.357 -1.882
H -0.206 -0.024 -2.590
H 2.253 0.068 -3.138
H 0.647 1.622 0.626
H 1.905 0.417 0.360
H 1.562 0.440 2.658
H 0.788 -1.037 2.098
H -1.187 0.103 2.257